# Conformers, calculated (gas phase, atoms numbered as in the SMILES, hydrogens last, ±0.1 kcal/mol)

## COc1ncoc1C(=O)Oc1ccc[nH]1

conformer	shape	ΔE (kcal/mol)
1	C1-O2-C3-N4 0°; O6-C7-C8-O9 0°; C7-C8-O10-C11 -180°; C8-O10-C11-C12 180°; hydrogen bond N15-H···O9 2.04 Å	0.00
2	C1-O2-C3-N4 1°; O6-C7-C8-O9 180°; C7-C8-O10-C11 -179°; C8-O10-C11-C12 180°; hydrogen bond N15-H···O9 2.03 Å	0.39
3	C1-O2-C3-N4 -2°; O6-C7-C8-O9 0°; C7-C8-O10-C11 180°; C8-O10-C11-C12 4°	1.61

## COc1ncoc1C(=O)c1cnc(Cl)nn1

conformer	shape	ΔE (kcal/mol)
1	C1-O2-C3-N4 -5°; O6-C7-C8-O9 -13°; C7-C8-C10-C11 146°	0.00
2	C1-O2-C3-N4 -1°; O6-C7-C8-O9 -170°; C7-C8-C10-C11 -153°	0.90

## COc1ncsc1[C@@](C)(CO)COc1cccc2cccnc12

conformer	shape	ΔE (kcal/mol)
1	C1-O2-C3-N4 -5°; S6-C7-C8-C9 -2°; C7-C8-C10-O11 -164°; C8-C10-O11-H33 -67°; C7-C8-C12-O13 -169°; hydrogen bond O11-H···N22 2.25 Å	0.00
2	C1-O2-C3-N4 -2°; S6-C7-C8-C9 -2°; C7-C8-C10-O11 -164°; C8-C10-O11-H33 -66°; C7-C8-C12-O13 -169°; hydrogen bond O11-H···N22 2.30 Å	0.02
3	C1-O2-C3-N4 -4°; S6-C7-C8-C9 -4°; C7-C8-C10-O11 -179°; C8-C10-O11-H33 -73°; C7-C8-C12-O13 168°; hydrogen bond O11-H···N22 1.97 Å	0.97
4	C1-O2-C3-N4 52°; S6-C7-C8-C9 78°; C7-C8-C10-O11 60°; C8-C10-O11-H33 76°; C7-C8-C12-O13 -177°; hydrogen bond O11-H···N22 1.92 Å	1.32
5	C1-O2-C3-N4 -1°; S6-C7-C8-C9 1°; C7-C8-C10-O11 -58°; C8-C10-O11-H33 65°; C7-C8-C12-O13 -177°	2.79

## COc1ncsc1CNc1cccc2c1C[C@@H](OC(F)(F)F)CS2

conformer	shape	ΔE (kcal/mol)
1	C1-O2-C3-N4 -6°; S6-C7-C8-N9 60°; C7-C8-N9-C10 60°; C8-N9-C10-C11 18°; C16-C17-O18-C19 -138°	0.00
2	C1-O2-C3-N4 -7°; S6-C7-C8-N9 53°; C7-C8-N9-C10 176°; C8-N9-C10-C11 11°; C16-C17-O18-C19 -137°	0.45
3	C1-O2-C3-N4 0°; S6-C7-C8-N9 69°; C7-C8-N9-C10 172°; C8-N9-C10-C11 14°; C16-C17-O18-C19 -138°	0.46
4	C1-O2-C3-N4 5°; S6-C7-C8-N9 82°; C7-C8-N9-C10 173°; C8-N9-C10-C11 14°; C16-C17-O18-C19 -137°	0.54
5	C1-O2-C3-N4 -3°; S6-C7-C8-N9 -80°; C7-C8-N9-C10 66°; C8-N9-C10-C11 38°; C16-C17-O18-C19 -91°	2.12

## COc1ncsc1Sc1ccccc1S(N)(=O)=O

conformer	shape	ΔE (kcal/mol)
1	C1-O2-C3-N4 3°; S6-C7-S8-C9 103°; C7-S8-C9-C10 -45°; C13-C14-S15-N16 114°; C14-S15-N16-H27 -70°	0.00
2	C1-O2-C3-N4 17°; S6-C7-S8-C9 -67°; C7-S8-C9-C10 112°; C13-C14-S15-N16 132°; C14-S15-N16-H27 99°	2.01
3	C1-O2-C3-N4 -5°; S6-C7-S8-C9 -89°; C7-S8-C9-C10 -28°; C13-C14-S15-N16 112°; C14-S15-N16-H27 104°	2.17
4	C1-O2-C3-N4 6°; S6-C7-S8-C9 91°; C7-S8-C9-C10 75°; C13-C14-S15-N16 123°; C14-S15-N16-H27 101°	2.39
5	C1-O2-C3-N4 -2°; S6-C7-S8-C9 -67°; C7-S8-C9-C10 75°; C13-C14-S15-N16 -118°; C14-S15-N16-H27 -94°	2.88

## COc1nn(CC(=O)c2ccccn2)nc1C(N)=O

conformer	shape	ΔE (kcal/mol)
1	C1-O2-C3-N4 2°; N4-N5-C6-C7 -83°; N5-C6-C7-O8 -3°; C6-C7-C9-C10 180°; N15-C16-C17-N18 0°	0.00
2	C1-O2-C3-N4 2°; N4-N5-C6-C7 -80°; N5-C6-C7-O8 0°; C6-C7-C9-C10 -180°; N15-C16-C17-N18 -179°	0.37
3	C1-O2-C3-N4 -2°; N4-N5-C6-C7 83°; N5-C6-C7-O8 -2°; C6-C7-C9-C10 -177°; N15-C16-C17-N18 179°	0.38
4	C1-O2-C3-N4 -1°; N4-N5-C6-C7 143°; N5-C6-C7-O8 127°; C6-C7-C9-C10 166°; N15-C16-C17-N18 3°	1.45